# Conformers of Cc1ccc([N+](=O)[O-])c(C(=O)O)c1, calculated (gas phase, atoms numbered as in the SMILES, hydrogens last, ±0.1 kcal/mol)

conformer	shape	relative energy (kcal/mol)
1	C4-C5-N6-O7 -34°; C5-C9-C10-O11 136°; C9-C10-O12-H19 179°	0.00
2	C4-C5-N6-O7 38°; C5-C9-C10-O11 45°; C9-C10-O12-H19 -177°	0.71
3	C4-C5-N6-O7 39°; C5-C9-C10-O11 148°; C9-C10-O12-H19 6°; hydrogen bond O12-H···O8 1.69 Å	2.95
4	C4-C5-N6-O7 -16°; C5-C9-C10-O11 -86°; C9-C10-O12-H19 -13°	4.74